Conformers, calculated (gas phase, atoms numbered as in the SMILES, hydrogens last, ±0.4 kJ/mol)

C[S@@](=O)C[C@@H](CO)N=O

conformer,shape,energy above the lowest (kJ/mol)
1,C1-S2-C4-C5 178°; S2-C4-C5-C6 70°; C4-C5-C6-O7 -81°; C5-C6-O7-H18 72°; C4-C5-N8-O9 -5°; hydrogen bond O7-H···O3 1.85 Å,0.0
2,C1-S2-C4-C5 178°; S2-C4-C5-C6 67°; C4-C5-C6-O7 -81°; C5-C6-O7-H18 76°; C4-C5-N8-O9 117°; hydrogen bond O7-H···O3 1.85 Å,5.0
3,C1-S2-C4-C5 -57°; S2-C4-C5-C6 -41°; C4-C5-C6-O7 -50°; C5-C6-O7-H18 84°; C4-C5-N8-O9 148°; hydrogen bond O7-H···O3 1.85 Å,5.9
4,C1-S2-C4-C5 -159°; S2-C4-C5-C6 100°; C4-C5-C6-O7 -35°; C5-C6-O7-H18 -44°; C4-C5-N8-O9 146°; hydrogen bond O7-H···O3 1.84 Å,6.8
5,C1-S2-C4-C5 -53°; S2-C4-C5-C6 -47°; C4-C5-C6-O7 -45°; C5-C6-O7-H18 83°; C4-C5-N8-O9 -151°; hydrogen bond O7-H···O3 1.87 Å,7.0

C[S@@](=O)C[C@H](CO)N=O

conformer,shape,energy above the lowest (kJ/mol)
1,C1-S2-C4-C5 -51°; S2-C4-C5-C6 -62°; C4-C5-C6-O7 80°; C5-C6-O7-H18 -75°; C4-C5-N8-O9 6°; hydrogen bond O7-H···O3 1.78 Å,0.0
2,C1-S2-C4-C5 174°; S2-C4-C5-C6 51°; C4-C5-C6-O7 47°; C5-C6-O7-H18 -83°; C4-C5-N8-O9 146°; hydrogen bond O7-H···O3 1.92 Å,5.5
3,C1-S2-C4-C5 -52°; S2-C4-C5-C6 -58°; C4-C5-C6-O7 -35°; C5-C6-O7-H18 82°; C4-C5-N8-O9 -110°; hydrogen bond O7-H···O3 1.89 Å,7.7
4,C1-S2-C4-C5 175°; S2-C4-C5-C6 57°; C4-C5-C6-O7 -69°; C5-C6-O7-H18 79°; C4-C5-N8-O9 178°; hydrogen bond O7-H···O3 1.86 Å,10.7
5,C1-S2-C4-C5 -69°; S2-C4-C5-C6 -130°; C4-C5-C6-O7 -56°; C5-C6-O7-H18 -79°; C4-C5-N8-O9 -8°,11.6

C[S@@](=O)C[C@@H](Cc1ccccc1)N=O

conformer,shape,energy above the lowest (kJ/mol)
1,C1-S2-C4-C5 -180°; S2-C4-C5-C6 159°; C4-C5-C6-C7 51°; C5-C6-C7-C8 78°; C4-C5-N13-O14 -2°,0.0
2,C1-S2-C4-C5 -174°; S2-C4-C5-C6 80°; C4-C5-C6-C7 50°; C5-C6-C7-C8 83°; C4-C5-N13-O14 133°,2.7
3,C1-S2-C4-C5 -75°; S2-C4-C5-C6 144°; C4-C5-C6-C7 -67°; C5-C6-C7-C8 102°; C4-C5-N13-O14 153°,3.8
4,C1-S2-C4-C5 -179°; S2-C4-C5-C6 167°; C4-C5-C6-C7 -176°; C5-C6-C7-C8 -101°; C4-C5-N13-O14 132°,5.2
5,C1-S2-C4-C5 70°; S2-C4-C5-C6 60°; C4-C5-C6-C7 54°; C5-C6-C7-C8 82°; C4-C5-N13-O14 -2°,7.0

C[S@@](=O)C[C@@H](N=O)C(C)(C)C

conformer,shape,energy above the lowest (kJ/mol)
1,C1-S2-C4-C5 -69°; S2-C4-C5-N6 109°; C4-C5-N6-O7 -8°; C4-C5-C8-C9 176°,0.0
2,C1-S2-C4-C5 -64°; S2-C4-C5-N6 108°; C4-C5-N6-O7 -122°; C4-C5-C8-C9 -54°,2.7
3,C1-S2-C4-C5 70°; S2-C4-C5-N6 68°; C4-C5-N6-O7 -121°; C4-C5-C8-C9 70°,8.5
4,C1-S2-C4-C5 157°; S2-C4-C5-N6 -69°; C4-C5-N6-O7 -2°; C4-C5-C8-C9 164°,8.7